**Computed bonds broken and formed (isolated molecules, 298.15 K, bond dissociation enthalpies in kcal/mol, from a machine-learned potential, ±0.6 kcal/mol)**

O=C1CCC(c2ccc(F)cc2)N1 + C → CF + O=C1CCC(c2ccccc2)N1
Broken: F-C in O=C1CCC(c2ccc(F)cc2)N1 126.6, C-H in C 104.7
Formed: F-C in CF 110.3, C-H in O=C1CCC(c2ccccc2)N1 113.0
ΔH = 231.3 - 223.3 = 8.0 kcal/mol

O=C1CCC(c2ccc([N+](=O)[O-])cc2)N1 + C → Cc1ccc([N+](=O)[O-])cc1 + O=C1CCCN1
Broken: C-C in O=C1CCC(c2ccc([N+](=O)[O-])cc2)N1 97.5, C-H in C 104.7
Formed: C-C in Cc1ccc([N+](=O)[O-])cc1 104.4, C-H in O=C1CCCN1 93.0
ΔH = 202.2 - 197.4 = 4.8 kcal/mol

O=C1CCCN1 + O → O=C1CC(O)CN1 + [H][H]
Broken: C-H in O=C1CCCN1 98.0, O-H in O 118.6
Formed: C-O in O=C1CC(O)CN1 93.7, H-H in [H][H] 104.1
ΔH = 216.6 - 197.8 = 18.8 kcal/mol

C#CC1CCN(C#N)C(=O)C1 + OO → N#CO + C#CC1CCN(O)C(=O)C1
Broken: C-N in C#CC1CCN(C#N)C(=O)C1 115.3, O-O in OO 50.1
Formed: C-O in N#CO 117.6, N-O in C#CC1CCN(O)C(=O)C1 72.1
ΔH = 165.4 - 189.7 = -24.3 kcal/mol